Calculated bond dissociation enthalpy by substituent (gas phase, 298.15 K, ±0.5 kcal/mol)

| substituent | molecule | product | bond dissociation enthalpy (kcal/mol) |
| --- | --- | --- | --- |
| acetamido | CC(=O)Nc1ccccc1[N+](=O)[O-] | CC(=O)Nc1ccc[c]c1[N+](=O)[O-] + [H] | 114.5 |
| mercapto | O=[N+]([O-])c1ccccc1S | O=[N+]([O-])c1[c]cccc1S + [H] | 114.6 |
| amino | Nc1ccccc1[N+](=O)[O-] | Nc1ccc[c]c1[N+](=O)[O-] + [H] | 114.6 |
| methylthio | CSc1ccccc1[N+](=O)[O-] | CSc1ccc[c]c1[N+](=O)[O-] + [H] | 115.1 |
| aminomethyl | NCc1ccccc1[N+](=O)[O-] | NCc1ccc[c]c1[N+](=O)[O-] + [H] | 115.1 |
| carbamoyl | NC(=O)c1ccccc1[N+](=O)[O-] | NC(=O)c1ccc[c]c1[N+](=O)[O-] + [H] | 115.1 |
| isopropyl | CC(C)c1ccccc1[N+](=O)[O-] | CC(C)c1ccc[c]c1[N+](=O)[O-] + [H] | 115.1 |
| acetoxy | CC(=O)Oc1ccccc1[N+](=O)[O-] | CC(=O)Oc1ccc[c]c1[N+](=O)[O-] + [H] | 115.1 |
| benzyl | O=[N+]([O-])c1ccccc1Cc1ccccc1 | O=[N+]([O-])c1[c]cccc1Cc1ccccc1 + [H] | 115.2 |
| methoxy | COc1ccccc1[N+](=O)[O-] | COc1ccc[c]c1[N+](=O)[O-] + [H] | 115.2 |
| hydroxymethyl | O=[N+]([O-])c1ccccc1CO | O=[N+]([O-])c1[c]cccc1CO + [H] | 115.2 |
| vinyl | C=Cc1ccccc1[N+](=O)[O-] | C=Cc1ccc[c]c1[N+](=O)[O-] + [H] | 115.2 |
| cyclopropyl | O=[N+]([O-])c1ccccc1C1CC1 | O=[N+]([O-])c1[c]cccc1C1CC1 + [H] | 115.3 |
| bromo | O=[N+]([O-])c1ccccc1Br | O=[N+]([O-])c1[c]cccc1Br + [H] | 115.3 |
| acetyl | CC(=O)c1ccccc1[N+](=O)[O-] | CC(=O)c1ccc[c]c1[N+](=O)[O-] + [H] | 115.4 |
| ethynyl | C#Cc1ccccc1[N+](=O)[O-] | C#Cc1ccc[c]c1[N+](=O)[O-] + [H] | 115.6 |
| H | O=[N+]([O-])c1ccccc1 (nitrobenzene) | O=[N+]([O-])c1[c]cccc1 + [H] | 115.6 |
| fluoro | O=[N+]([O-])c1ccccc1F | O=[N+]([O-])c1[c]cccc1F + [H] | 115.6 |
| methylsulfonyl | CS(=O)(=O)c1ccccc1[N+](=O)[O-] | CS(=O)(=O)c1ccc[c]c1[N+](=O)[O-] + [H] | 115.6 |
| formyl | O=Cc1ccccc1[N+](=O)[O-] | O=Cc1ccc[c]c1[N+](=O)[O-] + [H] | 115.6 |